Reaction thermochemistry (calculated, isolated molecules, 298.15 K, ±2 to 6 kJ/mol)

reaction,heat of reaction (kJ/mol),Gibbs energy of reaction (kJ/mol)
O=C(NCOCCc1ccc(OC(F)(F)F)cc1)c1cccnc1 + C = Cc1cccnc1 + O=CNCOCCc1ccc(OC(F)(F)F)cc1,37.6,20.7
O=C(NCOCCc1ccc(OC(F)(F)F)cc1)c1cccnc1 + ClCl = O=C(NCOCCc1ccc(OC(F)(F)F)cc1)c1cncc(Cl)c1 + Cl,-119.4,-115.7
O=C(NCOCCc1ccc(OC(F)(F)F)cc1)c1cccnc1 + ClCl = O=C(NCOCC(Cl)c1ccc(OC(F)(F)F)cc1)c1cccnc1 + Cl,-126.9,-122.1
O=C(NCOCCc1ccc(OC(F)(F)F)cc1)c1cccnc1 + O[N+](=O)[O-] = O=C(NCOCCc1ccc(OC(F)(F)F)cc1[N+](=O)[O-])c1cccnc1 + O,-112.6,-101.2
NC(=O)C1CCN(C=O)C1 + ClCl = NC(=O)C1CCN(C=O)C1Cl + Cl,-133.8,-129.4
NC(=O)C1CCN(C=O)C1 + C = CC1CCN(C=O)C1 + NC=O,30.7,22.4
NC(=O)C1CCN(C=O)C1 + O = N + O=CN1CCC(C(=O)O)C1,4.6,7.6
NC(=O)C1CCN(C=O)C1 + OO = NC(=O)C1CCN(C(=O)O)C1 + O,-349.5,-343.9
COP(=O)(O)OCC(C)C + C = CC + CCCOP(=O)(O)OC,18.7,13.9
COP(=O)(O)OCC(C)C + ClCl = CC(C)COP(=O)(O)OCCl + Cl,-119.6,-117.3
COP(=O)(O)OCC(C)C + O = CC(C)CO + COP(=O)(O)O,15.7,7.7
COP(=O)(O)OCC(C)C + ClCl = COP(=O)(O)OCC(C)CCl + Cl,-120.4,-116.7
NCc1ccns1 + C = CN + Cc1ccns1,17.4,7.1
NCc1ccns1 + ClCl = NCc1cc(Cl)ns1 + Cl,-119.2,-118.0
NCc1ccns1 + O[N+](=O)[O-] = NCc1cc([N+](=O)[O-])ns1 + O,-107.2,-102.7
NCc1ccns1 + ClCl = NCc1sncc1Cl + Cl,-114.1,-112.6
CSCN=CCC=O + O = CSCN=CCC(O)O,-40.8,9.2
CSCN=CCC=O + ClCl = CSC(Cl)N=CCC=O + Cl,-123.9,-120.5
CSCN=CCC=O + C = C=O + CCC=NCSC,37.7,33.2
CSCN=CCC=O + [H][H] = CSCN=CCCO,-87.0,-47.4
O=CCNC(=O)CC1CC1 + ClCl = O=CCNC(=O)CC1(Cl)CC1 + Cl,-125.5,-121.0
O=CCNC(=O)CC1CC1 + O = O=C(CC1CC1)NCC(O)O,-39.4,14.0
O=CCNC(=O)CC1CC1 + OO = O=C(O)CNC(=O)CC1CC1 + O,-371.3,-365.7
O=CCNC(=O)CC1CC1 + [H][H] = CC(C)CC(=O)NCC=O,-162.1,-128.4
COCNC(=O)OCC1CC1 + [H][H] = COCNC(=O)OCC(C)C,-160.3,-126.4
COCNC(=O)OCC1CC1 + O = COCNC(=O)O + OCC1CC1,14.5,8.1
COCNC(=O)OCC1CC1 + [H][H] = CCCCOC(=O)NCOC,-152.1,-119.2
COCNC(=O)OCC1CC1 + O = COCN + O=C(O)OCC1CC1,28.5,23.2
CC(=O)NCNc1cccc(C2CC2)c1 + [H][H] = CCCc1cccc(NCNC(C)=O)c1,-153.2,-119.7
CC(=O)NCNc1cccc(C2CC2)c1 + ClCl = CC(=O)NCNc1cccc(C2CC2)c1Cl + Cl,-126.9,-123.5
CC(=O)NCNc1cccc(C2CC2)c1 + C = CC + O=CNCNc1cccc(C2CC2)c1,38.4,36.7
CC(=O)NCNc1cccc(C2CC2)c1 + ClCl = CC(=O)NCNc1cccc(C2(Cl)CC2)c1 + Cl,-122.2,-118.4
C=C(CO)C1CC1 + O = CC(O)(CO)C1CC1,-63.8,-14.0
C=C(CO)C1CC1 + ClCl = C=C(C(O)Cl)C1CC1 + Cl,-139.0,-135.2
C=C(CO)C1CC1 + Br = CC(Br)(CO)C1CC1,-86.8,-39.0
C=C(CO)C1CC1 + BrBr = OCC(Br)(CBr)C1CC1,-121.5,-71.0
CCC(N)CSC + C = CCCN + CCSC,30.0,19.0
CCC(N)CSC + C = CCC + CSCCN,25.8,17.9
CCC(N)CSC + OO = CCC(N)CS(C)=O + O,-220.3,-212.7
CCC(N)CSC + ClCl = CCC(N)CSCCl + Cl,-109.5,-107.8
CC(=O)Nc1cc2ccc([N+](=O)[O-])cc2o1 + 3 [H][H] = CC(=O)Nc1cc2ccc(N)cc2o1 + 2 O,-448.8,-436.3
CC(=O)Nc1cc2ccc([N+](=O)[O-])cc2o1 + ClCl = O=C(CCl)Nc1cc2ccc([N+](=O)[O-])cc2o1 + Cl,-108.8,-103.7
CC(=O)Nc1cc2ccc([N+](=O)[O-])cc2o1 + O = CC(=O)O + Nc1cc2ccc([N+](=O)[O-])cc2o1,3.1,-3.2
CC(=O)Nc1cc2ccc([N+](=O)[O-])cc2o1 + O[N+](=O)[O-] = CC(=O)Nc1cc2c([N+](=O)[O-])cc([N+](=O)[O-])cc2o1 + O,-115.0,-109.0
CC(=C=O)C(C)(C)C + C = CC + CC(C)(C)C=C=O,10.2,6.4
CC(=C=O)C(C)(C)C + ClCl = CC(C)(C)C(=C=O)CCl + Cl,-116.0,-112.5
CC(=C=O)C(C)(C)C + ClCl = CC(=C=O)C(C)(C)CCl + Cl,-118.7,-116.1